# Calculated reaction thermochemistry (isolated molecules, 298.15 K, machine-learned potential, ±3 kJ/mol)

| reaction | heat of reaction (kJ/mol) | Gibbs energy of reaction (kJ/mol) | log10 K |
| --- | --- | --- | --- |
| COP(=O)(CC(=O)NCNC(C)=O)OC + ClCl → COP(=O)(CC(=O)NC(Cl)NC(C)=O)OC + Cl | -108.9 | -108.9 | 19.1 |
| COP(=O)(CC(=O)NCNC(C)=O)OC + O → CO + COP(=O)(O)CC(=O)NCNC(C)=O | 4.3 | 2.4 | -0.4 |
| COP(=O)(CC(=O)NCNC(C)=O)OC + ClCl → COP(=O)(CC(=O)NCNC(C)=O)OCCl + Cl | -119.6 | -115.7 | 20.3 |
| COP(=O)(CC(=O)NCNC(C)=O)OC + C → CC + COP(=O)(CC(=O)NCNC=O)OC | 47.7 | 41.4 | -7.2 |
| COP(=O)(CC(=O)NCNC(C)=O)OC + O → CC(=O)O + COP(=O)(CC(=O)NCN)OC | 30.7 | 21.2 | -3.7 |
| CC(C)(C)C1CCCC(Cc2ccccc2)O1 + ClCl → CC(C)(C)C1CC(Cl)CC(Cc2ccccc2)O1 + Cl | -133.8 | -131.2 | 23.0 |
| CC(C)(C)C1CCCC(Cc2ccccc2)O1 + O[N+](=O)[O-] → CC(C)(C)C1CCCC(Cc2cccc([N+](=O)[O-])c2)O1 + O | -127.2 | -120.0 | 21.0 |
| CC(C)(C)C1CCCC(Cc2ccccc2)O1 + ClCl → CC(C)(C)C1CCCC(Cc2ccccc2Cl)O1 + Cl | -127.5 | -123.6 | 21.7 |
| CC(C)(C)C1CCCC(Cc2ccccc2)O1 + O[N+](=O)[O-] → CC(C)(C)C1CCCC(Cc2ccc([N+](=O)[O-])cc2)O1 + O | -132.0 | -124.8 | 21.9 |
| CC(C)(C)C1CCCC(Cc2ccccc2)O1 + C → CC1CCCC(C(C)(C)C)O1 + Cc1ccccc1 | 15.1 | 0.8 | -0.1 |
| CC(C)(C)C1CCCC(Cc2ccccc2)O1 + C → CC(C)C + CC1CCCC(Cc2ccccc2)O1 | 17.6 | 7.5 | -1.3 |
| CC(C)(C)C1CCCC(Cc2ccccc2)O1 + ClCl → CC(C)(C)C1CCCC(Cc2cccc(Cl)c2)O1 + Cl | -110.4 | -107.1 | 18.8 |
| CC(C)(C)C1CCCC(Cc2ccccc2)O1 + ClCl → CC(C)(C)C1CCCC(Cl)(Cc2ccccc2)O1 + Cl | -148.9 | -144.6 | 25.3 |
| COCSCC(C)(C)C + C → CC(C)C + CCSCOC | 22.1 | 11.9 | -2.1 |
| COCSCC(C)(C)C + ClCl → CC(C)(C)CSCOCCl + Cl | -135.0 | -131.0 | 22.9 |
| COCSCC(C)(C)C + ClCl → COCSCC(C)(C)CCl + Cl | -121.9 | -118.6 | 20.8 |
| COCSCC(C)(C)C + OO → COCS(=O)CC(C)(C)C + O | -202.7 | -198.1 | 34.7 |
| O=[N+]([O-])C=CC[N+](=O)[O-] + O → O=[N+]([O-])CC(O)C[N+](=O)[O-] | -58.3 | -11.2 | 2.0 |
| O=[N+]([O-])C=CC[N+](=O)[O-] + C=CC=C → O=[N+]([O-])CC1CC=CCC1[N+](=O)[O-] | -191.4 | -128.8 | 22.6 |
| O=[N+]([O-])C=CC[N+](=O)[O-] + BrBr → O=[N+]([O-])CC(Br)C(Br)[N+](=O)[O-] | -95.1 | -46.2 | 8.1 |
| O=[N+]([O-])C=CC[N+](=O)[O-] + Cl → O=[N+]([O-])CCC(Cl)[N+](=O)[O-] | -54.9 | -9.8 | 1.7 |
| O=[N+]([O-])C=CC[N+](=O)[O-] + C → CC=C[N+](=O)[O-] + C[N+](=O)[O-] | -5.6 | -18.1 | 3.2 |
| O=[N+]([O-])C=CC[N+](=O)[O-] + ClCl → O=[N+]([O-])C=CC(Cl)[N+](=O)[O-] + Cl | -94.1 | -93.3 | 16.3 |
| O=[N+]([O-])C=CC[N+](=O)[O-] + [H][H] → O=[N+]([O-])CCC[N+](=O)[O-] | -135.1 | -101.0 | 17.7 |
| O=[N+]([O-])C=CC[N+](=O)[O-] + Cl → O=[N+]([O-])CC(Cl)C[N+](=O)[O-] | -62.3 | -16.8 | 2.9 |
| CC(=O)Nc1nnsn1 + O → CC(=O)O + Nc1nnsn1 | -10.5 | -17.4 | 3.0 |
| CC(=O)Nc1nnsn1 + C → CC + O=CNc1nnsn1 | 35.3 | 31.5 | -5.5 |
| CC(=O)Nc1nnsn1 + ClCl → O=C(CCl)Nc1nnsn1 + Cl | -98.8 | -97.4 | 17.1 |
| CSCC(C)(C)C#N + ClCl → CSC(Cl)C(C)(C)C#N + Cl | -116.3 | -114.3 | 20.0 |
| CSCC(C)(C)C#N + O → CSCC(C)(C)C(N)=O | -71.9 | -23.4 | 4.1 |
| CSCC(C)(C)C#N + OO → CS(=O)CC(C)(C)C#N + O | -214.2 | -207.7 | 36.4 |
| CSCC(C)(C)C#N + C → CC(C)C#N + CCSC | 15.9 | 3.9 | -0.7 |
| CSCC(C)(C)C#N + ClCl → CSCC(C)(C#N)CCl + Cl | -116.9 | -114.7 | 20.1 |
| COC1CSC(NN)C1 + OO → COC1CC(NN)S(=O)C1 + O | -215.8 | -211.1 | 37.0 |
| COC1CSC(NN)C1 + ClCl → COC1CC(NN)SC1Cl + Cl | -123.0 | -121.0 | 21.2 |
| COC1CSC(NN)C1 + ClCl → COC1(Cl)CSC(NN)C1 + Cl | -139.3 | -135.0 | 23.6 |
| COC(=O)[SiH2]CC(N)=O + ClCl → NC(=O)C[SiH2]C(=O)OCCl + Cl | -108.4 | -106.5 | 18.7 |
| COC(=O)[SiH2]CC(N)=O + C → CC(N)=O + COC(=O)[SiH2]C | 18.4 | 0.6 | -0.1 |
| COC(=O)[SiH2]CC(N)=O + O → CO + NC(=O)C[SiH2]C(=O)O | 22.7 | 17.5 | -3.1 |
| COC(=O)[SiH2]CC(N)=O + O → COC(=O)[SiH2]CC(=O)O + N | 16.2 | 18.5 | -3.2 |
| COC(=O)[SiH2]CC(N)=O + ClCl → COC(=O)[SiH2]C(Cl)C(N)=O + Cl | -96.1 | -95.8 | 16.8 |
| COC(=O)[SiH2]CC(N)=O + C → CC[SiH2]C(=O)OC + NC=O | 54.2 | 41.3 | -7.2 |